Calculated conformers (gas phase, atoms numbered as in the SMILES, hydrogens last, ±0.1 kcal/mol)

**C[S@](=O)C[P@H]c1ccc(Cl)cc1**

conformer: shape | ΔE (kcal/mol)
1: C1-S2-C4-P5 166°; S2-C4-P5-C6 48°; C4-P5-C6-C7 -86° | 0.00
2: C1-S2-C4-P5 69°; S2-C4-P5-C6 98°; C4-P5-C6-C7 120° | 1.15
3: C1-S2-C4-P5 70°; S2-C4-P5-C6 171°; C4-P5-C6-C7 -77° | 1.96
4: C1-S2-C4-P5 100°; S2-C4-P5-C6 -75°; C4-P5-C6-C7 -76° | 2.47
5: C1-S2-C4-P5 -77°; S2-C4-P5-C6 -84°; C4-P5-C6-C7 -82° | 2.63

**C(#CC1CCCCCC1)c1cnnnc1**

1: differs in other angles | 0.00
2: differs in other angles | 0.55
3: differs in other angles | 2.79
4: differs in other angles | 2.82
5: differs in other angles | 3.26

**CSC1(C)CCCC1**

1: C1-S2-C3-C4 -62° | 0.00
2: C1-S2-C3-C4 -68° | 0.58
3: C1-S2-C3-C4 67° | 0.61
4: C1-S2-C3-C4 174° | 0.86
5: C1-S2-C3-C4 176° | 1.03